**Interaction energies (computed, gas phase, molecules kept rigid in the shapes that they have in contact, zero with the same shapes far apart, ±0.004 eV)**

Brc1cncs1 and CCO, N···H

distance (Å): energy (eV)
1.58: -0.091
1.78: -0.241
1.98: -0.274
2.18: -0.257
2.38: -0.223
2.68: -0.168
2.98: -0.124
3.48: -0.074
3.98: -0.045
4.98: -0.019
5.98: -0.009
7.98: -0.004

COC(=S)CN and F, N···H

1.28: -0.113
1.48: -0.493
1.68: -0.571
1.88: -0.532
2.08: -0.454
2.38: -0.334
2.68: -0.238
3.18: -0.136
3.68: -0.081
4.68: -0.034
5.68: -0.016
7.68: -0.006

[Br-] and NO, Br···H

1.91: -0.672
2.11: -0.868
2.31: -0.913
2.51: -0.886
2.71: -0.827
3.01: -0.722
3.31: -0.622
3.81: -0.485
4.31: -0.385
5.31: -0.261
6.31: -0.186
8.31: -0.111